## Tautomers, computed (gas phase, 298.15 K, from a machine-learned potential, ±0.6 kcal/mol)

tautomer A: tautomer B | ΔH (A to B) (kcal/mol) | ΔG (A to B) (kcal/mol)
- OC1=C(c2ccc(Cl)cc2)CCO1: O=C1OCCC1c1ccc(Cl)cc1 | -18.2 | -17.8
- OC1=C(c2ccc(F)cc2)CCO1: O=C1OCCC1c1ccc(F)cc1 | -18.6 | -18.2
- O=[N+]([O-])c1ccc(C2=C(O)OCC2)cc1: O=C1OCCC1c1ccc([N+](=O)[O-])cc1 | -16.7 | -16.4
- OC1=C(c2ccco2)CCO1: O=C1OCCC1c1ccco1 | -16.4 | -16.4